Tautomers, computed (isolated molecules, 298.15 K, machine-learned potential, ±0.6 kcal/mol):

tautomer A,tautomer B,ΔH (A to B) (kcal/mol),ΔG (A to B) (kcal/mol)
N=C(CC(N)=O)OCCl,N=C(C=C(N)O)OCCl,10.9,11.9
N=C(CC(N)=O)OCCl,N=C(O)CC(=N)OCCl,13.8,14.1
N=C(CC(N)=O)OCCl,NC(=O)C=C(N)OCCl,0.7,1.6
N=C(CC(N)=O)OCCl,N=C(O)C=C(N)OCCl,16.5,17.5
N=C(CC(N)=O)OCOC(F)(F)F,N=C(C=C(N)O)OCOC(F)(F)F,8.3,9.3
N=C(CC(N)=O)OCOC(F)(F)F,NC(=O)C=C(N)OCOC(F)(F)F,-0.1,0.0
N=C(CC(N)=O)OCOC(F)(F)F,N=C(O)C=C(N)OCOC(F)(F)F,15.9,16.5
N=C(CC(N)=O)OCOC(F)(F)F,N=C(O)CC(=N)OCOC(F)(F)F,13.5,14.2
N=C(CC(N)=O)OCc1ccc(F)cc1,N=C(C=C(N)O)OCc1ccc(F)cc1,9.0,10.3
N=C(CC(N)=O)OCc1ccc(F)cc1,N=C(O)CC(=N)OCc1ccc(F)cc1,12.9,13.1
N=C(CC(N)=O)OCc1ccc(F)cc1,NC(=O)C=C(N)OCc1ccc(F)cc1,0.3,1.2
N=C(CC(N)=O)OCc1ccc(F)cc1,N=C(O)C=C(N)OCc1ccc(F)cc1,18.5,19.2
N=C(CC1CCC1)OCC(=O)O,N=C(CC1CCC1)OC=C(O)O,24.0,24.1
N=C(CC=O)OCO,N=C(C=CO)OCO,0.7,1.4
N=C(CC=O)OCO,NC(=CC=O)OCO,-1.0,-0.3
N=C(C[N+](=O)[O-])OCc1ccc(N)cc1,N=C(C=[N+]([O-])O)OCc1ccc(N)cc1,7.7,8.0